Distorted molecules, calculated forces (eV/Å, ±0.009) and positions (Å). Atoms in the order of the SMILES, hydrogens last

COC(=O)[C@H](C)F

Energy above the relaxed shape: 1.090 eV

14
forces, positions
C 4.367 1.994 -5.066 -0.975 -1.883 -1.339
O -2.136 1.003 -1.569 -0.330 -0.589 -1.124
C 2.186 -1.571 0.554 0.273 -0.414 -0.004
O -0.314 0.459 0.817 0.546 -1.350 0.722
C 0.746 0.561 -4.014 0.866 0.949 0.294
C -0.918 2.888 1.313 0.145 1.559 1.377
F 0.537 -1.770 2.514 0.669 1.843 -0.952
H -0.109 0.223 0.581 -1.473 -1.786 -2.313
H -2.922 -1.434 3.960 -1.578 -2.116 -0.611
H -0.386 -0.822 0.572 -0.116 -2.515 -1.539
H -1.537 0.185 -0.091 1.991 0.850 0.406
H 0.175 -0.881 0.994 0.210 0.952 2.238
H -0.815 -0.906 -0.458 0.628 2.539 1.667
H 1.124 0.070 -0.108 -0.952 1.684 1.175

C[C@H]1CC[C@@H](OC(F)(F)F)C1=O

Energy above the relaxed shape: 0.304 eV

21
forces, positions
C -0.187 -1.518 0.731 1.024 0.885 2.258
C 1.323 -1.258 0.760 0.027 -0.109 1.625
C 0.580 3.086 0.419 -1.264 0.490 1.148
C -0.250 -0.252 0.415 -0.970 0.879 -0.327
C 0.745 1.044 -0.352 -0.224 -0.350 -0.814
O -0.738 -0.617 -0.176 0.561 -0.076 -1.989
C 0.680 -0.671 0.421 0.411 -0.994 -2.966
F 0.626 0.272 -0.372 1.183 -0.668 -3.965
F -0.266 0.655 -0.092 0.756 -2.242 -2.554
F -0.651 0.093 0.288 -0.819 -1.091 -3.451
C 2.031 -1.152 0.813 0.671 -0.682 0.352
O -2.006 1.090 -0.030 1.758 -1.261 0.295
H 0.294 1.093 -0.994 1.192 1.727 1.654
H -0.155 0.062 -0.327 1.973 0.388 2.481
H -0.391 0.171 0.427 0.654 1.235 3.204
H 0.017 0.704 -0.606 -0.105 -0.956 2.348
H -1.007 -0.671 0.126 -2.060 -0.200 1.192
H 0.000 -1.554 -0.943 -1.499 1.434 1.768
H -0.169 -0.190 -0.002 -0.315 1.755 -0.387
H -0.049 0.174 -0.231 -1.885 1.054 -0.875
H -0.426 -0.565 -0.278 -0.906 -1.162 -0.961

CC(=O)[C@H](C)O

Energy above the relaxed shape: 3.897 eV

14
forces, positions
C -1.383 1.591 -1.098 -1.769 0.012 0.320
C 1.456 15.758 25.536 -0.579 -0.781 -0.439
O -5.136 -12.481 -26.255 -0.826 -1.149 -1.353
C 4.084 -3.533 -2.885 0.651 -0.371 0.227
C -1.010 2.246 0.878 1.165 1.021 0.234
O 0.689 0.343 1.205 1.634 -1.127 -0.630
H 0.742 -2.735 0.509 -1.848 1.184 0.007
H -0.445 -0.192 0.113 -1.684 0.014 1.403
H 0.859 0.290 1.117 -2.720 -0.410 -0.128
H 0.459 0.070 0.853 0.597 -0.856 1.182
H -0.304 -0.767 0.036 1.175 1.570 -0.720
H -0.516 -0.626 0.057 2.195 1.127 0.614
H 0.658 -0.237 -0.347 0.494 1.618 0.903
H -0.154 0.271 0.282 1.173 -1.642 -1.304

COc1ccc([C@](O)(C#N)CCC(=O)O)cc1

Energy above the relaxed shape: 5.411 eV

30
forces, positions
C 3.313 -1.237 5.079 1.094 3.754 -3.618
O 1.420 7.431 -8.285 1.214 2.238 -3.584
C -1.579 -3.676 8.038 0.958 1.653 -2.563
C -0.705 -0.944 0.232 0.737 2.282 -1.323
C -0.618 6.736 4.113 0.497 1.446 -0.200
C 0.191 -6.066 -5.180 0.603 0.166 -0.105
C 0.667 3.410 0.117 0.278 -0.781 1.022
O -2.370 -1.486 5.199 0.674 -0.003 2.101
C 2.050 -1.388 0.282 1.041 -1.968 0.964
N 0.161 -0.688 -0.208 1.728 -2.872 1.157
C -2.248 -2.380 -4.938 -1.111 -1.214 1.042
C 0.893 -1.665 0.432 -1.580 -2.393 1.822
C 2.117 1.115 3.098 -1.717 -2.144 3.306
O -3.522 -4.727 -3.389 -1.081 -1.210 4.010
O 2.164 3.374 0.251 -2.495 -3.185 3.896
C 0.336 1.923 -0.449 0.844 -0.479 -1.413
C -2.578 3.603 11.586 1.000 0.228 -2.644
H 0.515 0.486 -2.986 1.308 4.098 -4.542
H -1.701 -2.013 -2.186 1.909 4.316 -2.826
H -1.772 -0.188 0.139 0.211 4.134 -3.204
H 0.192 -0.756 -0.058 0.631 3.369 -1.212
H 0.346 -0.734 -2.740 0.301 1.956 0.879
H 2.273 1.471 -2.938 0.080 -0.391 2.975
H 0.389 0.607 3.390 -1.314 -1.506 -0.196
H -0.988 2.533 0.228 -1.847 -0.518 1.223
H -0.508 1.058 0.773 -0.930 -3.309 1.630
H -0.362 0.186 0.097 -2.535 -2.735 1.440
H -0.423 -0.507 -0.647 -2.364 -2.967 4.851
H 0.002 -1.213 -0.446 1.025 -1.516 -1.362
H 2.341 -4.264 -8.604 1.229 -0.104 -3.461